Enthalpies of homolysis, computed (isolated molecules, 298.15 K, from a machine-learned potential, ±0.5 kcal/mol)

C#Cc1cccc(C=CCC=C)c1

bond: radicals formed | enthalpy of homolysis (kcal/mol)
C-C: [C]#C + C=CCC=Cc1c[c]ccc1 | 139.6
C-C: C#Cc1c[c]ccc1 + [CH]=CCC=C | 117.0
C-C: [CH]=Cc1cccc(C#C)c1 + [CH2]C=C (allyl radical) | 86.4
C-C: C#Cc1cccc(C=C[CH2])c1 + [CH]=C (vinyl radical) | 81.4
C-H: [C]#Cc1cccc(C=CCC=C)c1 + [H] (hydrogen atom) | 130.6
C-H: C#Cc1[c]ccc(C=CCC=C)c1 + [H] (hydrogen atom) | 114.3
C-H: C#Cc1c[c]cc(C=CCC=C)c1 + [H] (hydrogen atom) | 112.8
C-H: C#Cc1cc[c]c(C=CCC=C)c1 + [H] (hydrogen atom) | 112.3
C-H: C#Cc1cccc([C]=CCC=C)c1 + [H] (hydrogen atom) | 104.5
C-H: C#Cc1cccc(C=[C]CC=C)c1 + [H] (hydrogen atom) | 108.5
C-H: C#Cc1cccc(C=C[CH]C=C)c1 + [H] (hydrogen atom) | 72.2
C-H: C#Cc1cccc(C=CC[C]=C)c1 + [H] (hydrogen atom) | 108.0
C-H: [CH]=CCC=Cc1cccc(C#C)c1 + [H] (hydrogen atom) | 111.2
C-H: C#Cc1[c]c(C=CCC=C)ccc1 + [H] (hydrogen atom) | 113.4

COS(=O)(=O)c1cccc([SiH3])c1

C-O: [CH3] (methyl radical) + [O]S(=O)(=O)c1cccc([SiH3])c1 | 87.0
O-S: C[O] (methoxy radical) + O=[S](=O)c1cccc([SiH3])c1 | 80.4
C-S: CO[S](=O)=O + [SiH3]c1c[c]ccc1 | 88.4
C-Si: COS(=O)(=O)c1c[c]ccc1 + [SiH3] | 98.2
C-H: [CH2]OS(=O)(=O)c1cccc([SiH3])c1 + [H] (hydrogen atom) | 100.6
C-H: COS(=O)(=O)c1[c]ccc([SiH3])c1 + [H] (hydrogen atom) | 114.8
C-H: COS(=O)(=O)c1c[c]cc([SiH3])c1 + [H] (hydrogen atom) | 113.1
C-H: COS(=O)(=O)c1cc[c]c([SiH3])c1 + [H] (hydrogen atom) | 111.7
Si-H: COS(=O)(=O)c1cccc([SiH2])c1 + [H] (hydrogen atom) | 90.4
C-H: COS(=O)(=O)c1[c]c([SiH3])ccc1 + [H] (hydrogen atom) | 113.1

O=CCSc1cccnn1

C-C: [CH]=O (formyl radical) + [CH2]Sc1cccnn1 | 76.5
C-S: [CH2]C=O + [S]c1cccnn1 | 67.4
C-S: O=CC[S] + [c]1cccnn1 | 86.4
C-H: O=[C]CSc1cccnn1 + [H] (hydrogen atom) | 89.1
C-H: O=C[CH]Sc1cccnn1 + [H] (hydrogen atom) | 84.6
C-H: O=CCSc1[c]ccnn1 + [H] (hydrogen atom) | 111.9
C-H: O=CCSc1c[c]cnn1 + [H] (hydrogen atom) | 111.9
C-H: O=CCSc1cc[c]nn1 + [H] (hydrogen atom) | 109.5